Computed enthalpies of homolysis (isolated molecules, 298.15 K, some bonds left out, from a machine-learned potential, ±2 kJ/mol)

**FC(F)(F)N1CCN(C(F)(F)F)CC1**

bond: radicals formed, enthalpy of homolysis (kJ/mol)
C-H: FC(F)(F)N1[CH]CN(C(F)(F)F)CC1 + [H], 404
C-N: F[C](F)F + FC(F)(F)N1CC[N]CC1, 407
C-F: [F] + F[C](F)N1CCN(C(F)(F)F)CC1, 524

**FC(F)(F)c1cccc(OCC2CC2)c1**

C-O: [O]c1cccc(C(F)(F)F)c1 + [CH2]C1CC1, 279
C-H: FC(F)(F)c1cccc(O[CH]C2CC2)c1 + [H], 398
C-C: [CH2]Oc1cccc(C(F)(F)F)c1 + [CH]1CC1, 409
C-O: FC(F)(F)c1c[c]ccc1 + [O]CC1CC1, 428
C-H: FC(F)(F)c1cccc(OC[C]2CC2)c1 + [H], 451
C-H: FC(F)(F)c1cccc(OCC2[CH]C2)c1 + [H], 457
C-C: F[C](F)F + [c]1cccc(OCC2CC2)c1, 463
C-H: FC(F)(F)c1cc[c]c(OCC2CC2)c1 + [H], 473
C-H: FC(F)(F)c1c[c]cc(OCC2CC2)c1 + [H], 473
C-H: FC(F)(F)c1[c]c(OCC2CC2)ccc1 + [H], 477
C-H: FC(F)(F)c1[c]ccc(OCC2CC2)c1 + [H], 482
C-F: [F] + F[C](F)c1cccc(OCC2CC2)c1, 500

**NNc1scnc1O**

N-N: [NH2] + [NH]c1scnc1O, 168
N-H: N[N]c1scnc1O + [H], 282
O-H: NNc1scnc1[O] + [H], 306
N-H: [NH]Nc1scnc1O + [H], 332
C-N: [NH]N + Oc1[c]scn1, 362
C-H: NNc1s[c]nc1O + [H], 465
C-O: NNc1[c]ncs1 + [OH], 479

**O=C(CS)OCCc1ccccc1**

C-S: [CH2]C(=O)OCCc1ccccc1 + [SH], 292
C-C: [CH2]OC(=O)CS + [CH2]c1ccccc1, 330
C-H: O=C([CH]S)OCCc1ccccc1 + [H], 355
C-C: O=[C]OCCc1ccccc1 + [CH2]S, 360
S-H: O=C(C[S])OCCc1ccccc1 + [H], 368
C-O: [O]C(=O)CS + [CH2]Cc1ccccc1, 381
C-H: O=C(CS)OC[CH]c1ccccc1 + [H], 383
C-H: O=C(CS)O[CH]Cc1ccccc1 + [H], 412
C-O: O=[C]CS + [O]CCc1ccccc1, 418
C-C: [CH2]COC(=O)CS + [c]1ccccc1, 437
C-H: O=C(CS)OCCc1c[c]ccc1 + [H], 471
C-H: O=C(CS)OCCc1[c]cccc1 + [H], 472
C-H: O=C(CS)OCCc1cc[c]cc1 + [H], 473

**CC(=O)c1cccc(S(=O)(=O)NCC(C)C)c1**

N-S: CC(=O)c1cccc([S](=O)=O)c1 + CC(C)C[NH], 313
C-C: [CH2]NS(=O)(=O)c1cccc(C(C)=O)c1 + C[CH]C, 353
C-S: CC(=O)c1c[c]ccc1 + CC(C)CN[S](=O)=O, 354
C-C: [CH3] + CC(C)CNS(=O)(=O)c1cccc([C]=O)c1, 360
C-C: C[CH]CNS(=O)(=O)c1cccc(C(C)=O)c1 + [CH3], 373
C-N: CC(=O)c1cccc(S([NH])(=O)=O)c1 + [CH2]C(C)C, 379
C-H: CC(=O)c1cccc(S(=O)(=O)N[CH]C(C)C)c1 + [H], 397
C-H: [CH2]C(=O)c1cccc(S(=O)(=O)NCC(C)C)c1 + [H], 406
C-H: C[C](C)CNS(=O)(=O)c1cccc(C(C)=O)c1 + [H], 407
C-C: C[C]=O + CC(C)CNS(=O)(=O)c1c[c]ccc1, 410
C-H: [CH2]C(C)CNS(=O)(=O)c1cccc(C(C)=O)c1 + [H], 427
N-H: CC(=O)c1cccc(S(=O)(=O)[N]CC(C)C)c1 + [H], 429
C-H: CC(=O)c1c[c]cc(S(=O)(=O)NCC(C)C)c1 + [H], 473
C-H: CC(=O)c1[c]ccc(S(=O)(=O)NCC(C)C)c1 + [H], 474
C-H: CC(=O)c1[c]c(S(=O)(=O)NCC(C)C)ccc1 + [H], 474
C-H: CC(=O)c1cc[c]c(S(=O)(=O)NCC(C)C)c1 + [H], 478

**COC1=CC1c1ccco1**

C-H: COC1=C[C]1c1ccco1 + [H], 375
C-O: C[O] + [C]1=CC1c1ccco1, 392
C-H: [CH2]OC1=CC1c1ccco1 + [H], 416
C-H: COC1=[C]C1c1ccco1 + [H], 456
C-C: COC1=C[CH]1 + [c]1ccco1, 460
C-H: COC1=CC1c1c[c]co1 + [H], 500
C-H: COC1=CC1c1cc[c]o1 + [H], 501
C-H: COC1=CC1c1[c]cco1 + [H], 502

**ON=C(O)n1ncnn1**

N-O: [OH] + [N]=C(O)n1ncnn1, 281
O-H: [O]C(=NO)n1ncnn1 + [H], 352
O-H: [O]N=C(O)n1ncnn1 + [H], 383
C-N: O[C]=NO + C1=N[N]N=N1, 453
C-O: ON=[C]n1ncnn1 + [OH], 471
C-H: ON=C(O)n1n[c]nn1 + [H], 509

**C#CCC(C)C(C)C**

C-C: C#C[CH2] + C[CH]C(C)C, 321
C-C: C#CC[CH]C + C[CH]C, 361
C-C: C#CCC(C)[CH]C + [CH3], 366
C-C: C#CC[CH]C(C)C + [CH3], 372
C-H: C#C[CH]C(C)C(C)C + [H], 372
C-H: C#CCC(C)[C](C)C + [H], 405
C-H: C#CC[C](C)C(C)C + [H], 409
C-H: C#CCC(C)C([CH2])C + [H], 425
C-H: C#CCC([CH2])C(C)C + [H], 425
C-C: [C]#C + [CH2]C(C)C(C)C, 525
C-H: [C]#CCC(C)C(C)C + [H], 557